Distorted molecules: computed forces (kcal/mol/Å, ±0.2) and positions (Å); atoms in the order of the SMILES, hydrogens last

C/N=C(/CO)CC1CC1

Energy above the relaxed shape: 5.6 kcal/mol

atom  Fx (kcal/mol/Å)  Fy (kcal/mol/Å)  Fz (kcal/mol/Å)  x (Å)   y (Å)   z (Å)
C1    29.4             58.8             22.0             0.034   -0.185  -2.642
N2    12.4             -13.5            -5.9             -0.932  0.474   -1.740
C3    -34.3            12.4             -20.9            -0.611  0.750   -0.535
C4    -12.6            -14.7            -20.5            -1.723  1.368   0.286
O5    0.9              4.0              15.7             -2.940  1.439   -0.423
C6    34.1             -19.5            20.5             0.676   0.592   0.130
C7    -6.8             15.8             -38.9            0.886   -0.842  0.641
C8    4.9              23.7             13.2             1.832   -1.156  1.730
C9    -23.5            -9.6             38.8             0.351   -1.243  1.934
H10   -3.8             -7.4             8.5              0.083   0.386   -3.584
H11   -21.8            -4.5             -10.6            1.077   -0.204  -2.215
H12   -11.3            -38.0            -8.8             -0.306  -1.151  -2.830
H13   -0.9             -7.5             10.4             -1.856  0.782   1.182
H14   9.1              21.3             6.4              -1.438  2.349   0.587
H15   5.1              -4.4             -10.5            -2.749  1.075   -1.289
H16   -1.1             0.1              0.4              1.504   0.870   -0.525
H17   0.4              5.3              2.6              0.718   1.245   0.997
H18   1.6              -9.5             -8.6             0.785   -1.563  -0.141
H19   -0.1             -2.4             1.4              2.334   -0.304  2.170
H20   7.7              -14.6            -4.1             2.402   -2.048  1.723
H21   4.7              6.0              -6.8             -0.094  -2.227  2.085
H22   5.8              -1.7             -4.3             -0.132  -0.491  2.559

C[C@H](N=O)C(F)(F)F

Energy above the relaxed shape: 16.7 kcal/mol

atom  Fx (kcal/mol/Å)  Fy (kcal/mol/Å)  Fz (kcal/mol/Å)  x (Å)   y (Å)   z (Å)
C1    1.1              -0.8             -0.6             -0.862  0.426   0.918
C2    -13.4            -6.5             -10.8            0.013   0.275   -0.314
N3    -0.3             3.5              1.7              -0.837  -0.318  -1.396
O4    -1.1             0.0              -1.8             -1.317  0.527   -2.107
C5    -127.2           -62.2            -127.9           1.173   -0.666  -0.079
F6    -14.5            -23.0            -3.0             0.777   -1.858  0.366
F7    154.4            95.9             167.5            1.912   -0.214  0.717
F8    1.1              -8.3             -25.5            1.863   -0.862  -1.206
H9    0.1              0.2              0.1              -1.325  -0.525  1.174
H10   -0.6             0.3              0.5              -0.264  0.766   1.760
H11   0.0              0.4              0.3              -1.641  1.157   0.718
H12   0.4              0.6              -0.4             0.407   1.229   -0.659

Nc1ccc(/C=C/C(=O)OCB(O)O)cc1

Energy above the relaxed shape: 178.4 kcal/mol

atom  Fx (kcal/mol/Å)  Fy (kcal/mol/Å)  Fz (kcal/mol/Å)  x (Å)   y (Å)   z (Å)
N1    -172.4           -51.5            -188.9           1.188   -2.279  5.406
C2    15.5             -72.1            17.3             0.818   -1.606  3.969
C3    -408.9           9.9              -143.2           1.889   -1.232  3.182
C4    87.4             66.0             -31.9            1.656   -0.807  1.882
C5    -104.8           -73.5            1.6              0.438   -0.740  1.344
C6    -27.2            101.9            -71.5            0.202   -0.458  -0.032
C7    5.2              -53.8            82.6             -0.988  -0.109  -0.707
C8    27.7             -9.1             -14.6            -1.104  0.401   -2.043
O9    -79.7            5.6              -23.2            -2.132  0.446   -2.637
O10   101.9            20.1             -2.9             -0.004  0.732   -2.608
C11   -315.5           -4.3             70.5             0.198   1.171   -4.025
B12   -26.6            -180.1           94.1             -0.641  2.643   -4.248
O13   -28.9            35.4             1.5              -1.848  2.910   -3.823
O14   78.9             223.3            -142.8           0.102   3.330   -4.914
C15   2.1              67.4             -82.1            -0.716  -1.394  2.088
C16   -10.1            -28.1            164.1            -0.490  -1.808  3.310
H17   127.3            88.0             75.2             1.942   -1.859  5.639
H18   2.3              8.1              45.7             0.264   -2.236  5.761
H19   411.8            -4.6             169.2            2.654   -1.247  3.501
H20   -45.4            -48.3            37.3             2.521   -0.194  1.259
H21   -2.3             -29.5            13.4             1.013   0.083   -0.593
H22   27.0             6.7              -9.7             -2.000  -0.356  -0.280
H23   194.6            -22.4            -44.8            1.070   1.031   -4.298
H24   32.9             31.7             2.5              -0.509  0.377   -4.524
H25   -15.3            -26.9            14.4             -2.234  2.185   -3.365
H26   36.8             -65.7            15.4             -0.349  4.255   -5.165
H27   37.3             -15.3            12.2             -1.762  -1.270  1.659
H28   48.2             21.2             -61.3            -1.353  -2.195  4.121

[O-]/[O+]=C\c1ccc(Cl)cc1

Energy above the relaxed shape: 6.5 kcal/mol

atom  Fx (kcal/mol/Å)  Fy (kcal/mol/Å)  Fz (kcal/mol/Å)  x (Å)   y (Å)   z (Å)
O1    -9.7             6.1              -5.9             -0.322  -1.911  2.738
O2    4.1              5.6              -8.1             -1.505  -1.311  2.410
C3    14.8             -23.7            30.3             -1.580  -0.525  1.384
C4    -14.2            21.2             -22.2            -0.550  -0.178  0.476
C5    -25.2            17.0             -26.1            -0.915  0.716   -0.538
C6    -73.3            7.0              32.8             -0.013  1.126   -1.547
C7    65.1             -19.0            -14.3            1.249   0.695   -1.449
Cl8   1.0              1.2              -1.0             2.397   1.223   -2.640
C9    -59.9            15.3             7.4              1.698   -0.202  -0.480
C10   58.6             -22.2            22.3             0.750   -0.621  0.462
H11   -15.0            6.1              -3.8             -2.556  -0.114  1.305
H12   26.7             -8.8             1.4              -1.973  1.089   -0.590
H13   5.8              2.8              -4.7             -0.382  1.783   -2.312
H14   27.9             -9.6             1.6              2.692   -0.522  -0.455
H15   -6.5             0.9              -9.7             1.094   -1.250  1.285

C=C(C)CC[C@H](Br)c1ccc(F)cc1

Energy above the relaxed shape: 6.7 kcal/mol

atom  Fx (kcal/mol/Å)  Fy (kcal/mol/Å)  Fz (kcal/mol/Å)  x (Å)   y (Å)   z (Å)
C1    0.4              0.5              0.1              -3.554  -0.086  0.644
C2    -0.5             -0.6             0.7              -2.795  0.543   -0.257
C3    -0.4             -0.5             -0.6             -2.827  0.183   -1.713
C4    -0.3             0.6              0.6              -1.854  1.645   0.148
C5    0.1              -0.7             -0.2             -0.380  1.269   -0.015
C6    -2.1             -3.3             -1.0             0.033   0.040   0.777
Br7   -0.2             0.0              0.0              -0.151  0.403   2.709
C8    13.0             34.3             10.7             1.427   -0.426  0.489
C9    4.5              5.3              1.2              1.638   -1.719  0.019
C10   0.8              0.6              0.2              2.917   -2.169  -0.295
C11   -6.2             2.6              1.9              3.977   -1.300  -0.125
F12   -0.4             1.2              0.3              5.217   -1.721  -0.419
C13   -24.5            28.7             13.1             3.806   -0.008  0.346
C14   24.6             -149.2           -57.3            2.512   0.502   0.682
H15   -0.1             -0.2             -0.2             -4.231  -0.878  0.353
H16   0.0              0.0              -0.4             -3.513  0.179   1.692
H17   0.4              0.3              0.2              -3.570  -0.587  -1.912
H18   0.1              0.0              -0.1             -3.066  1.058   -2.320
H19   -0.1             0.2              0.1              -1.858  -0.186  -2.055
H20   0.1              0.0              -0.3             -2.041  1.922   1.185
H21   0.1              0.1              -0.1             -2.048  2.528   -0.466
H22   0.0              0.1              0.2              -0.161  1.051   -1.065
H23   -0.1             0.1              -0.1             0.250   2.114   0.268
H24   -0.7             0.4              0.2              -0.674  -0.770  0.611
H25   -0.1             1.3              0.4              0.796   -2.388  -0.101
H26   0.0              -0.5             -0.2             3.095   -3.170  -0.658
H27   3.1              -1.9             -1.0             4.666   0.633   0.470
H28   -11.4            80.6             31.4             2.377   1.421   1.039

CP(C)[C@H]1O[C@@H]1C(F)(F)F

Energy above the relaxed shape: 8.6 kcal/mol

atom  Fx (kcal/mol/Å)  Fy (kcal/mol/Å)  Fz (kcal/mol/Å)  x (Å)   y (Å)   z (Å)
C1    0.8              0.4              0.5              0.833   -1.776  1.060
P2    1.3              -0.9             0.5              -0.787  -0.937  0.845
C3    117.2            -62.1            51.2             -1.532  -2.035  -0.423
C4    -0.1             -0.4             0.0              -0.207  0.382   -0.286
O5    -0.1             0.1              0.0              -1.184  1.388   -0.625
C6    0.1              0.1              0.0              -0.103  1.759   0.199
C7    0.3              -0.5             0.1              0.884   2.709   -0.418
F8    -0.1             0.1              0.1              2.016   2.711   0.296
F9    0.1              0.0              -0.4             1.191   2.386   -1.671
F10   -0.1             0.3              0.1              0.411   3.957   -0.424
H11   -0.3             -0.3             -0.2             1.492   -1.158  1.668
H12   -0.1             0.2              -0.2             0.675   -2.716  1.587
H13   -0.2             0.1              0.2              1.319   -1.987  0.106
H14   -122.6           64.7             -54.2            -2.321  -1.620  -0.774
H15   2.1              -0.9             0.9              -1.822  -2.974  0.044
H16   1.6              -0.9             1.3              -0.842  -2.244  -1.241
H17   0.2              -0.1             -0.2             0.423   0.103   -1.127
H18   -0.1             0.1              0.2              -0.342  1.995   1.229